Distorted molecules, computed positions (nm) and forces (kJ/mol/nm, ±9). Atoms in the order of the SMILES, hydrogens last

O=C1[C@@H]([SiH3])CC[C@H]1Oc1ccccc1

Energy above the relaxed shape: 62.5 kJ/mol

28
positions, forces
O 0.0007 -0.1382 -0.2109 -234 257 96
C 0.0014 -0.0213 -0.1784 832 -397 -405
C -0.0932 0.0848 -0.2166 -1383 923 -1029
Si -0.2637 0.0601 -0.1337 1137 675 851
C -0.0283 0.2219 -0.1787 845 -1056 -1091
C 0.1207 0.1908 -0.1548 -564 -2814 -1181
C 0.1117 0.0447 -0.0983 843 710 833
O 0.0643 0.0611 0.0356 -44 948 28
C 0.0670 -0.0414 0.1238 -404 -583 42
C 0.0284 -0.0118 0.2562 311 -695 131
C 0.0251 -0.1116 0.3543 418 1145 -2634
C 0.0603 -0.2393 0.3128 -1242 -582 5238
C 0.0931 -0.2690 0.1908 1382 -811 -5309
C 0.0959 -0.1711 0.0874 154 -479 1262
H -0.1128 0.0775 -0.3272 220 -3 907
H -0.3505 0.1720 -0.1691 -171 218 -124
H -0.3191 -0.0634 -0.1784 -429 -814 -194
H -0.2394 0.0639 0.0158 -196 -115 -628
H -0.0709 0.2611 -0.0921 -675 578 1518
H -0.0416 0.2945 -0.2562 -117 344 -493
H 0.1767 0.2546 -0.0923 368 744 768
H 0.1745 0.1776 -0.2508 -289 368 291
H 0.2048 -0.0136 -0.0986 -171 224 -85
H 0.0055 0.0894 0.2783 -221 707 223
H -0.0024 -0.0859 0.4520 -301 58 1173
H 0.0545 -0.3172 0.3901 181 175 -438
H 0.1215 -0.3689 0.1554 -257 265 605
H 0.1215 -0.2007 -0.0119 9 12 -356

NC(=O)C/C(=N/O)c1ccc(N)cc1

Energy above the relaxed shape: 665.6 kJ/mol

25
positions, forces
N -0.2284 -0.2355 0.1437 4017 -12807 -13
C -0.1034 -0.2284 0.1755 6607 1094 -1290
O -0.0098 -0.3121 0.1615 -2924 643 606
C -0.0530 -0.0809 0.2155 -468 -2721 935
C -0.1014 0.0279 0.1258 6010 -4453 -475
N -0.2088 0.0779 0.1562 -2387 1109 629
O -0.2388 0.1627 0.0554 1052 723 -2037
C -0.0005 0.0414 0.0097 -2912 3701 -172
C 0.0889 -0.0594 -0.0336 -4079 611 4140
C 0.1770 -0.0324 -0.1212 6244 879 -6044
C 0.1886 0.1096 -0.1929 702 -7236 683
N 0.2857 0.1051 -0.2989 -7031 15646 9070
C 0.0950 0.1986 -0.1468 1806 -1395 -1385
C -0.0025 0.1696 -0.0546 2716 -4217 546
H -0.2698 -0.1617 0.1370 -6432 9757 -1154
H -0.2519 -0.3294 0.1008 -302 2041 681
H 0.0604 -0.0919 0.2141 -1723 311 773
H -0.1105 -0.0933 0.3106 1163 1481 175
H -0.3199 0.1965 0.0752 -3246 1375 848
H 0.0775 -0.1489 0.0205 418 -1328 17
H 0.2538 -0.1268 -0.1509 -1900 2913 476
H 0.3149 0.0546 -0.3553 5467 -13246 -9529
H 0.2718 0.1781 -0.3792 -231 -170 2641
H 0.1025 0.2851 -0.1984 -453 3142 -1092
H -0.0623 0.2447 -0.0264 -2116 2146 971

COCN(C)C(=O)Cc1cccs1

Energy above the relaxed shape: 44.9 kJ/mol

26
positions, forces
C 0.0905 -0.0717 0.1754 -883 1108 -1497
O 0.0452 -0.1986 0.1296 -429 199 -197
C -0.0420 -0.1899 0.0153 1323 -2141 1078
N 0.0280 -0.1478 -0.0992 1206 -257 -415
C 0.1514 -0.2200 -0.1320 -2108 -1609 -1659
C 0.0040 -0.0361 -0.1693 -200 810 -1232
O 0.0804 0.0022 -0.2582 -432 -21 613
C -0.1257 0.0398 -0.1434 -741 69 940
C -0.1082 0.1419 -0.0314 -159 -1228 -960
C -0.0036 0.2243 -0.0109 -687 1035 1598
C -0.0213 0.3028 0.1090 830 -105 232
C -0.1364 0.2696 0.1788 916 849 -443
S -0.2236 0.1523 0.0915 -791 -120 563
H 0.0001 -0.0054 0.2001 1324 -711 -172
H 0.1512 -0.0219 0.0928 -673 -339 1023
H 0.1540 -0.0876 0.2607 50 -90 317
H -0.1242 -0.1278 0.0349 -1052 815 288
H -0.0732 -0.2960 0.0027 -11 678 62
H 0.1665 -0.2180 -0.2411 -124 175 487
H 0.2362 -0.1835 -0.0865 1667 976 1155
H 0.1371 -0.3253 -0.1039 53 358 111
H -0.2145 -0.0243 -0.1201 865 280 -167
H -0.1517 0.0934 -0.2328 132 100 -516
H 0.0792 0.2319 -0.0744 973 52 -779
H 0.0590 0.3728 0.1429 -1066 -552 -181
H -0.1736 0.3179 0.2686 16 -332 -247

C=CC[C@@H]1C=CCC[C@@H]1C=C

Energy above the relaxed shape: 598.1 kJ/mol

27
positions, forces
C -0.3356 0.1271 -0.1125 2059 2013 -2581
C -0.2344 0.0491 -0.0682 -6128 -184 2876
C -0.1175 0.0157 -0.1351 2688 -1502 1140
C 0.0045 0.0672 -0.0530 -331 -345 -4732
C 0.1232 0.0286 -0.1287 4731 -1415 -2369
C 0.2466 -0.0159 -0.0637 -5265 1231 -23979
C 0.2807 -0.0136 0.0504 3452 -150 19363
C 0.1653 0.0537 0.1343 -1836 -1823 747
C 0.0188 0.0087 0.0737 -803 447 6925
C -0.0007 -0.1394 0.0912 -3204 1511 2000
C -0.0960 -0.1988 0.1683 2307 -1303 -901
H -0.3131 0.1899 -0.2115 -657 -1379 1943
H -0.4232 0.1609 -0.0601 -113 -476 288
H -0.2703 -0.0084 0.0258 1291 806 -1248
H -0.1134 0.0532 -0.2312 75 972 -1945
H -0.1076 -0.0927 -0.1425 54 -111 -24
H 0.0020 0.1734 -0.0644 -355 976 918
H 0.1173 0.0343 -0.2554 358 -399 3699
H 0.3315 -0.0480 -0.1531 -2212 696 2343
H 0.3746 0.0467 0.0860 -1064 -1690 -837
H 0.2749 -0.1287 0.0798 1128 1765 527
H 0.1679 0.0279 0.2428 125 -2 -842
H 0.1643 0.1598 0.1285 402 959 -305
H -0.0675 0.0496 0.1428 1757 -181 -784
H 0.0554 -0.1912 0.0296 2657 -2976 -2679
H -0.1071 -0.3079 0.1914 389 1009 -854
H -0.1489 -0.1408 0.2339 -1502 1550 1312